**Bond dissociation enthalpies, computed (isolated molecules, 298.15 K, some bonds left out, from a machine-learned potential, ±0.5 kcal/mol)**

CC(C)CCCOO:

{"bond": "O-O", "radicals_formed": "CC(C)CCC[O] + hydroxyl radical, [OH]", "bond_dissociation_enthalpy_kcal_per_mol": 43.4}
{"bond": "C-O", "radicals_formed": "[CH2]CCC(C)C + [O]O", "bond_dissociation_enthalpy_kcal_per_mol": 70.0}
{"bond": "O-H", "radicals_formed": "CC(C)CCCO[O] + hydrogen atom, [H]", "bond_dissociation_enthalpy_kcal_per_mol": 84.6}
{"bond": "C-C", "radicals_formed": "isopropyl radical, C[CH]C + [CH2]CCOO", "bond_dissociation_enthalpy_kcal_per_mol": 86.8}
{"bond": "C-C", "radicals_formed": "methyl radical, [CH3] + C[CH]CCCOO", "bond_dissociation_enthalpy_kcal_per_mol": 87.9}
{"bond": "C-C", "radicals_formed": "[CH2]C(C)C + [CH2]COO", "bond_dissociation_enthalpy_kcal_per_mol": 89.3}
{"bond": "C-H", "radicals_formed": "C[C](C)CCCOO + hydrogen atom, [H]", "bond_dissociation_enthalpy_kcal_per_mol": 96.6}
{"bond": "C-H", "radicals_formed": "CC(C)C[CH]COO + hydrogen atom, [H]", "bond_dissociation_enthalpy_kcal_per_mol": 98.1}
{"bond": "C-H", "radicals_formed": "CC(C)[CH]CCOO + hydrogen atom, [H]", "bond_dissociation_enthalpy_kcal_per_mol": 98.8}
{"bond": "C-H", "radicals_formed": "[CH2]C(C)CCCOO + hydrogen atom, [H]", "bond_dissociation_enthalpy_kcal_per_mol": 101.7}

CSc1c[nH]c2cc(S)ccc12:

{"bond": "C-S", "radicals_formed": "methyl radical, [CH3] + [S]c1c[nH]c2cc(S)ccc12", "bond_dissociation_enthalpy_kcal_per_mol": 61.7}
{"bond": "S-H", "radicals_formed": "CSc1c[nH]c2cc([S])ccc12 + hydrogen atom, [H]", "bond_dissociation_enthalpy_kcal_per_mol": 78.0}
{"bond": "N-H", "radicals_formed": "CSC1=C[N]c2cc(S)ccc21 + hydrogen atom, [H]", "bond_dissociation_enthalpy_kcal_per_mol": 84.7}
{"bond": "C-S", "radicals_formed": "CSc1c[nH]c2c[c]ccc12 + sulfanyl radical, [SH]", "bond_dissociation_enthalpy_kcal_per_mol": 87.8}
{"bond": "C-S", "radicals_formed": "C[S] + Sc1ccc2[c]c[nH]c2c1", "bond_dissociation_enthalpy_kcal_per_mol": 94.1}
{"bond": "C-H", "radicals_formed": "[CH2]Sc1c[nH]c2cc(S)ccc12 + hydrogen atom, [H]", "bond_dissociation_enthalpy_kcal_per_mol": 94.4}
{"bond": "C-H", "radicals_formed": "CSc1c[nH]c2cc(S)[c]cc12 + hydrogen atom, [H]", "bond_dissociation_enthalpy_kcal_per_mol": 113.2}
{"bond": "C-H", "radicals_formed": "CSc1c[nH]c2cc(S)c[c]c12 + hydrogen atom, [H]", "bond_dissociation_enthalpy_kcal_per_mol": 113.7}
{"bond": "C-H", "radicals_formed": "CSc1c[nH]c2[c]c(S)ccc12 + hydrogen atom, [H]", "bond_dissociation_enthalpy_kcal_per_mol": 113.8}
{"bond": "C-H", "radicals_formed": "CSc1[c][nH]c2cc(S)ccc12 + hydrogen atom, [H]", "bond_dissociation_enthalpy_kcal_per_mol": 120.1}

C#CC=CO:

{"bond": "O-H", "radicals_formed": "C#CC=C[O] + hydrogen atom, [H]", "bond_dissociation_enthalpy_kcal_per_mol": 81.9}
{"bond": "C-H", "radicals_formed": "C#C[C]=CO + hydrogen atom, [H]", "bond_dissociation_enthalpy_kcal_per_mol": 106.2}
{"bond": "C-H", "radicals_formed": "C#CC=[C]O + hydrogen atom, [H]", "bond_dissociation_enthalpy_kcal_per_mol": 114.1}
{"bond": "C-O", "radicals_formed": "[CH]=CC#C + hydroxyl radical, [OH]", "bond_dissociation_enthalpy_kcal_per_mol": 115.1}
{"bond": "C-H", "radicals_formed": "[C]#CC=CO + hydrogen atom, [H]", "bond_dissociation_enthalpy_kcal_per_mol": 124.1}
{"bond": "C-C", "radicals_formed": "[C]#C + [CH]=CO", "bond_dissociation_enthalpy_kcal_per_mol": 142.9}

NC(=O)CC(N)CBr:

{"bond": "C-Br", "radicals_formed": "[CH2]C(N)CC(N)=O + bromine atom, [Br]", "bond_dissociation_enthalpy_kcal_per_mol": 72.3}
{"bond": "C-C", "radicals_formed": "[CH2]C(N)=O + N[CH]CBr", "bond_dissociation_enthalpy_kcal_per_mol": 76.0}
{"bond": "C-C", "radicals_formed": "N[CH]CC(N)=O + [CH2]Br", "bond_dissociation_enthalpy_kcal_per_mol": 83.8}
{"bond": "C-H", "radicals_formed": "N[C](CBr)CC(N)=O + hydrogen atom, [H]", "bond_dissociation_enthalpy_kcal_per_mol": 84.2}
{"bond": "C-N", "radicals_formed": "NC(=O)C[CH]CBr + amino radical, [NH2]", "bond_dissociation_enthalpy_kcal_per_mol": 85.9}
{"bond": "C-C", "radicals_formed": "N[C]=O + [CH2]C(N)CBr", "bond_dissociation_enthalpy_kcal_per_mol": 89.7}
{"bond": "C-H", "radicals_formed": "NC(=O)[CH]C(N)CBr + hydrogen atom, [H]", "bond_dissociation_enthalpy_kcal_per_mol": 96.8}
{"bond": "C-H", "radicals_formed": "NC(=O)CC(N)[CH]Br + hydrogen atom, [H]", "bond_dissociation_enthalpy_kcal_per_mol": 99.4}
{"bond": "C-N", "radicals_formed": "amino radical, [NH2] + NC(CBr)C[C]=O", "bond_dissociation_enthalpy_kcal_per_mol": 100.1}
{"bond": "N-H", "radicals_formed": "[NH]C(CBr)CC(N)=O + hydrogen atom, [H]", "bond_dissociation_enthalpy_kcal_per_mol": 101.6}
{"bond": "N-H", "radicals_formed": "[NH]C(=O)CC(N)CBr + hydrogen atom, [H]", "bond_dissociation_enthalpy_kcal_per_mol": 113.7}

COCOCP(C)C:

{"bond": "C-P", "radicals_formed": "[CH2]OCOC + C[P]C", "bond_dissociation_enthalpy_kcal_per_mol": 69.3}
{"bond": "C-P", "radicals_formed": "COCOC[P]C + methyl radical, [CH3]", "bond_dissociation_enthalpy_kcal_per_mol": 75.8}
{"bond": "C-O", "radicals_formed": "COC[O] + [CH2]P(C)C", "bond_dissociation_enthalpy_kcal_per_mol": 78.7}
{"bond": "C-O", "radicals_formed": "[CH2]OC + CP(C)C[O]", "bond_dissociation_enthalpy_kcal_per_mol": 81.4}
{"bond": "C-O", "radicals_formed": "methyl radical, [CH3] + CP(C)COC[O]", "bond_dissociation_enthalpy_kcal_per_mol": 83.5}
{"bond": "C-O", "radicals_formed": "methoxy radical, C[O] + [CH2]OCP(C)C", "bond_dissociation_enthalpy_kcal_per_mol": 89.1}
{"bond": "C-H", "radicals_formed": "COCO[CH]P(C)C + hydrogen atom, [H]", "bond_dissociation_enthalpy_kcal_per_mol": 92.7}
{"bond": "C-H", "radicals_formed": "[CH2]OCOCP(C)C + hydrogen atom, [H]", "bond_dissociation_enthalpy_kcal_per_mol": 97.1}
{"bond": "C-H", "radicals_formed": "CO[CH]OCP(C)C + hydrogen atom, [H]", "bond_dissociation_enthalpy_kcal_per_mol": 97.5}
{"bond": "C-H", "radicals_formed": "[CH2]P(C)COCOC + hydrogen atom, [H]", "bond_dissociation_enthalpy_kcal_per_mol": 98.5}

O=C(CCF)COC(F)(F)F:

{"bond": "C-C", "radicals_formed": "O=[C]CCF + [CH2]OC(F)(F)F", "bond_dissociation_enthalpy_kcal_per_mol": 82.1}
{"bond": "C-C", "radicals_formed": "[CH2]C(=O)COC(F)(F)F + [CH2]F", "bond_dissociation_enthalpy_kcal_per_mol": 84.6}
{"bond": "C-C", "radicals_formed": "O=[C]COC(F)(F)F + [CH2]CF", "bond_dissociation_enthalpy_kcal_per_mol": 85.7}
{"bond": "C-O", "radicals_formed": "[CH2]C(=O)CCF + [O]C(F)(F)F", "bond_dissociation_enthalpy_kcal_per_mol": 89.5}
{"bond": "C-H", "radicals_formed": "O=C([CH]OC(F)(F)F)CCF + hydrogen atom, [H]", "bond_dissociation_enthalpy_kcal_per_mol": 89.8}
{"bond": "C-H", "radicals_formed": "O=C([CH]CF)COC(F)(F)F + hydrogen atom, [H]", "bond_dissociation_enthalpy_kcal_per_mol": 92.7}
{"bond": "C-H", "radicals_formed": "O=C(C[CH]F)COC(F)(F)F + hydrogen atom, [H]", "bond_dissociation_enthalpy_kcal_per_mol": 100.1}
{"bond": "C-O", "radicals_formed": "[O]CC(=O)CCF + F[C](F)F", "bond_dissociation_enthalpy_kcal_per_mol": 102.9}
{"bond": "C-F", "radicals_formed": "[CH2]CC(=O)COC(F)(F)F + fluorine atom, [F]", "bond_dissociation_enthalpy_kcal_per_mol": 111.7}
{"bond": "C-F", "radicals_formed": "O=C(CCF)CO[C](F)F + fluorine atom, [F]", "bond_dissociation_enthalpy_kcal_per_mol": 128.1}

Cc1cccnc1C(C)C:

{"bond": "C-C", "radicals_formed": "C[CH]c1ncccc1C + methyl radical, [CH3]", "bond_dissociation_enthalpy_kcal_per_mol": 76.5}
{"bond": "C-H", "radicals_formed": "[CH2]c1cccnc1C(C)C + hydrogen atom, [H]", "bond_dissociation_enthalpy_kcal_per_mol": 90.2}
{"bond": "C-H", "radicals_formed": "C[C](C)c1ncccc1C + hydrogen atom, [H]", "bond_dissociation_enthalpy_kcal_per_mol": 90.7}
{"bond": "C-C", "radicals_formed": "Cc1[c]nccc1 + isopropyl radical, C[CH]C", "bond_dissociation_enthalpy_kcal_per_mol": 96.3}
{"bond": "C-H", "radicals_formed": "[CH2]C(C)c1ncccc1C + hydrogen atom, [H]", "bond_dissociation_enthalpy_kcal_per_mol": 102.2}
{"bond": "C-C", "radicals_formed": "methyl radical, [CH3] + CC(C)c1[c]cccn1", "bond_dissociation_enthalpy_kcal_per_mol": 102.4}
{"bond": "C-H", "radicals_formed": "Cc1cc[c]nc1C(C)C + hydrogen atom, [H]", "bond_dissociation_enthalpy_kcal_per_mol": 107.0}
{"bond": "C-H", "radicals_formed": "Cc1[c]ccnc1C(C)C + hydrogen atom, [H]", "bond_dissociation_enthalpy_kcal_per_mol": 111.6}
{"bond": "C-H", "radicals_formed": "Cc1c[c]cnc1C(C)C + hydrogen atom, [H]", "bond_dissociation_enthalpy_kcal_per_mol": 113.2}

COCC(c1ccnnc1)c1onnc1NN:

{"bond": "N-N", "radicals_formed": "COCC(c1ccnnc1)c1onnc1[NH] + amino radical, [NH2]", "bond_dissociation_enthalpy_kcal_per_mol": 52.4}
{"bond": "C-C", "radicals_formed": "[CH2]OC + NNc1nnoc1[CH]c1ccnnc1", "bond_dissociation_enthalpy_kcal_per_mol": 66.9}
{"bond": "N-H", "radicals_formed": "COCC(c1ccnnc1)c1onnc1[N]N + hydrogen atom, [H]", "bond_dissociation_enthalpy_kcal_per_mol": 74.4}
{"bond": "C-H", "radicals_formed": "COC[C](c1ccnnc1)c1onnc1NN + hydrogen atom, [H]", "bond_dissociation_enthalpy_kcal_per_mol": 77.6}
{"bond": "N-H", "radicals_formed": "COCC(c1ccnnc1)c1onnc1N[NH] + hydrogen atom, [H]", "bond_dissociation_enthalpy_kcal_per_mol": 82.5}
{"bond": "C-C", "radicals_formed": "COC[CH]c1onnc1NN + [c]1ccnnc1", "bond_dissociation_enthalpy_kcal_per_mol": 82.9}
{"bond": "C-O", "radicals_formed": "methyl radical, [CH3] + NNc1nnoc1C(C[O])c1ccnnc1", "bond_dissociation_enthalpy_kcal_per_mol": 85.2}
{"bond": "C-O", "radicals_formed": "methoxy radical, C[O] + [CH2]C(c1ccnnc1)c1onnc1NN", "bond_dissociation_enthalpy_kcal_per_mol": 87.3}
{"bond": "C-N", "radicals_formed": "COCC(c1ccnnc1)c1[c]nno1 + [NH]N", "bond_dissociation_enthalpy_kcal_per_mol": 91.8}
{"bond": "C-H", "radicals_formed": "CO[CH]C(c1ccnnc1)c1onnc1NN + hydrogen atom, [H]", "bond_dissociation_enthalpy_kcal_per_mol": 96.0}
{"bond": "C-H", "radicals_formed": "[CH2]OCC(c1ccnnc1)c1onnc1NN + hydrogen atom, [H]", "bond_dissociation_enthalpy_kcal_per_mol": 97.7}
{"bond": "C-H", "radicals_formed": "COCC(c1[c]nncc1)c1onnc1NN + hydrogen atom, [H]", "bond_dissociation_enthalpy_kcal_per_mol": 108.1}
{"bond": "C-H", "radicals_formed": "COCC(c1c[c]nnc1)c1onnc1NN + hydrogen atom, [H]", "bond_dissociation_enthalpy_kcal_per_mol": 109.0}
{"bond": "C-H", "radicals_formed": "COCC(c1[c]cnnc1)c1onnc1NN + hydrogen atom, [H]", "bond_dissociation_enthalpy_kcal_per_mol": 112.0}